# Computed geometry (isolated molecules, Å, at the energy minimum)

32
C12H15N3O2
H 2.415 1.400 1.585
H 4.305 -0.227 1.690
C 2.485 -1.473 1.580
O -1.414 -0.800 -1.499
H 3.739 -0.798 3.273
C -0.917 -0.004 0.746
C 2.244 0.532 2.218
C 2.311 -2.722 1.010
H 1.476 0.947 -2.819
N 0.153 -2.137 0.387
N 1.148 -3.023 0.419
H -0.765 0.915 1.308
C -1.095 0.350 -0.737
C -3.633 0.925 -0.885
H -1.835 -0.486 1.082
H -2.790 0.671 -2.910
H 1.873 0.851 3.190
C 1.451 -0.567 1.545
C 3.431 -0.507 2.272
C 0.255 -0.914 0.939
C 0.207 1.002 -1.233
H -3.294 2.388 -2.534
H -3.814 -0.137 -0.818
H -1.971 2.317 -0.428
H 3.057 -3.504 0.981
H -4.351 1.558 -0.388
O 0.761 1.878 -0.586
H 0.150 -0.197 -2.872
C -2.202 1.370 -0.897
N 0.653 0.540 -2.415
C -3.005 1.417 -2.162
H -1.027 -1.567 -1.041
SMILES: NC(=O)[C@@](O)(Cc1nncc2c1CC2)C1CC1

25
C9H9N5O2
C -1.515 0.953 0.744
C 2.007 -0.938 2.449
H 2.153 -1.833 3.036
C 0.896 0.434 0.935
N -2.051 2.177 0.743
H 0.169 -1.529 1.482
C 0.272 -0.297 -2.344
C -0.158 -1.507 -2.949
N 1.846 1.345 1.110
N 2.955 0.001 2.601
N -1.125 -1.333 -0.961
C 0.931 -0.778 1.609
H -1.740 -1.463 -0.175
C -1.021 -2.120 -2.074
O 0.136 2.061 -0.651
H -1.609 2.898 0.202
H -2.927 2.326 1.209
H 0.943 0.439 -2.750
H -1.574 -3.038 -2.155
H 0.127 -1.881 -3.917
N 2.866 1.124 1.931
H 0.955 2.356 -0.217
C -0.350 -0.215 -1.121
O -1.990 -0.019 1.315
C -0.197 0.836 -0.054
SMILES: NC(=O)[C@@](O)(c1ccnnn1)c1ccc[nH]1

40
C14H20BrN3O2
C 2.011 0.959 2.908
H -0.654 1.698 -1.392
C 0.017 -0.041 -0.309
H -1.092 2.271 0.888
C -0.436 -1.497 -4.160
H -1.475 -1.425 -6.041
H 1.270 2.248 4.475
C 0.873 1.630 3.668
C -2.047 0.491 -3.499
C -0.534 1.639 1.580
O 0.461 -3.138 1.379
H 2.276 -0.350 1.195
N 1.185 -2.764 -0.742
H -1.064 -2.018 1.883
H 0.247 0.862 4.131
C -0.970 0.665 -1.233
H 0.216 -2.316 -4.436
H 1.796 -3.560 -0.717
H 0.623 3.293 2.328
N -2.196 -0.004 -4.721
H -1.959 0.706 -0.771
O -1.369 -1.284 1.327
H 0.993 -2.288 -1.611
H 0.877 -0.705 2.202
H 2.594 0.324 3.576
H -1.225 0.891 1.972
C 0.541 0.864 0.824
C 0.414 -2.512 0.332
Br 1.686 2.223 -0.120
C -0.603 -1.386 0.155
N -0.288 -0.995 -2.927
H -2.705 1.303 -3.215
H 2.687 1.718 2.511
C 0.021 2.475 2.728
C -1.375 -1.007 -5.050
H -1.251 -1.722 -0.662
H 0.893 -0.293 -0.905
C 1.466 0.106 1.768
H -0.811 2.926 3.271
C -1.094 0.014 -2.588
SMILES: NC(=O)[C@@H](O)[C@@H](Cc1cnccn1)C1(Br)CCCCC1

40
C14H20BrN3O2
C -0.712 -1.681 1.622
H 0.873 -2.223 2.795
C 0.039 -4.935 -1.223
H -1.386 -0.391 -0.396
H -0.068 0.293 1.798
O 1.517 -0.758 1.205
H -2.350 1.724 0.258
C 0.980 -4.273 -0.451
C -0.623 -2.964 -2.108
H 1.714 1.695 -1.069
H -1.275 -2.418 -2.778
H 0.385 3.889 1.707
H 0.772 3.961 -1.318
H 2.054 3.968 -0.118
C 0.326 -2.280 -1.343
H 1.627 -4.811 0.228
H -0.585 -3.161 3.010
H 1.437 1.736 0.660
Br -0.998 1.892 -2.298
C 0.466 -0.788 -1.410
N 1.130 -2.947 -0.511
C -0.345 -0.071 -0.318
O -1.865 -1.869 1.280
H 0.066 5.264 0.664
H -1.119 1.808 1.504
N -0.078 -2.427 2.553
C 0.063 4.174 0.701
H 0.119 -0.447 -2.382
H -2.035 4.017 1.203
H -1.699 3.992 -0.520
C -0.339 1.467 -0.457
C 1.046 2.085 -0.302
C 1.044 3.609 -0.320
N -0.772 -4.283 -2.060
C -1.342 3.640 0.449
H 1.521 -0.534 -1.322
C 0.130 -0.510 1.089
H -0.067 -6.010 -1.169
C -1.358 2.116 0.483
H 1.707 -1.548 0.666
SMILES: NC(=O)[C@@H](O)[C@H](Cc1cnccn1)C1(Br)CCCCC1

21
C6H7ClN4O3
H -1.148 2.327 -1.925
N -0.022 1.020 -0.793
H 1.056 -0.813 1.694
N -1.315 2.815 0.062
H -0.293 -2.499 -2.211
C -0.842 2.066 -0.921
O -0.950 -2.080 0.842
N -0.087 1.411 1.535
C -0.347 -2.087 -0.218
C 1.085 -1.546 -0.325
H -0.970 2.755 3.087
C -0.898 2.432 1.266
Cl 2.917 0.198 0.680
O 1.438 -1.199 -1.639
H -1.759 -2.970 -1.381
O -1.345 3.145 2.289
C 0.320 0.739 0.467
H 1.000 -0.351 -1.812
C 1.243 -0.424 0.700
N -0.834 -2.582 -1.371
H 1.752 -2.357 -0.026
SMILES: NC(=O)[C@@H](O)[C@@H](Cl)c1ncnc(O)n1

21
C6H7ClN4O3
C -0.246 -0.991 -0.849
C 2.569 1.256 -1.055
Cl 0.282 -2.706 -0.923
C 0.949 -0.160 -0.474
H 3.074 1.850 -1.805
C -1.934 0.540 0.131
H -0.571 -0.727 -1.850
O -1.178 1.493 0.073
N 1.351 -0.219 0.791
H -3.837 -0.192 0.150
C -1.391 -0.885 0.155
O -2.442 -1.775 -0.145
N 3.056 1.312 0.179
O 2.835 0.535 2.306
H -2.080 -2.666 -0.147
N 1.522 0.539 -1.453
N -3.274 0.636 0.212
H -0.984 -1.066 1.154
H 3.589 1.135 2.340
C 2.400 0.545 1.051
H -3.690 1.547 0.158
SMILES: NC(=O)[C@@H](O)[C@H](Cl)c1ncnc(O)n1